Computed enthalpies of isomers (gas phase, 298.15 K)

C7H14F2N4O2 (±1 kJ/mol):

| isomer | enthalpy above the lowest of these (kJ/mol) |
| --- | --- |
| CN(/C=N/O)[C@@H]1CCN[C@@H](OC(F)F)N1 | 0.0 |
| CN(/C=N\O)[C@@H]1CCN[C@@H](OC(F)F)N1 | 14.1 |
| CN(/C=N/O)[C@@H]1CCN[C@H](OC(F)F)N1 | 19.6 |
| CN(/C=N\O)[C@@H]1CCN[C@H](OC(F)F)N1 | 23.3 |

C8H14N2O3 (±2 kJ/mol):

| isomer | enthalpy above the lowest of these (kJ/mol) |
| --- | --- |
| CC(=O)NC1CCN(C(=O)O)CC1 | 0.0 |
| CC(=O)O[C@@H]1CCC[C@@H](C(N)=O)N1 | 19.0 |
| CC(=O)N[C@@H]1CCC[C@H](C(=O)O)N1 | 30.0 |
| COC(=O)N1CCC(C(N)=O)CC1 | 40.3 |
| COC(=O)C1CCN(C(N)=O)CC1 | 47.2 |
| COC(=O)[C@@H]1CCC[C@@H](C(N)=O)N1 | 61.2 |
| CC(=O)NN1CCC(C(=O)O)CC1 | 125.5 |
| CC(=O)ON1CCC(C(N)=O)CC1 | 187.5 |

C18H31N3S (±1.3 kJ/mol):

| isomer | enthalpy above the lowest of these (kJ/mol) |
| --- | --- |
| C=C[C@@H]1N[C@H]2[C@@H](C(C)C)CCC[C@@]2(N(C)[C@@H]2C[C@@H]2C(=C)N)S1 | 0.0 |
| C=C[C@@H]1N[C@H]2[C@@H](C(C)C)CCC[C@@]2(N(C)[C@H]2C[C@@H]2C(=C)N)S1 | 2.7 |
| C=C[C@@H]1N[C@@H]2[C@H](C(C)C)CCC[C@@]2(N(C)[C@H]2C[C@H]2C(=C)N)S1 | 39.6 |
| C=C[C@@H]1N[C@@H]2[C@H](C(C)C)CCC[C@@]2(N(C)[C@@H]2C[C@@H]2C(=C)N)S1 | 42.1 |

C9H15NO2 (±0.9 kJ/mol):

| isomer | enthalpy above the lowest of these (kJ/mol) |
| --- | --- |
| CC(=O)[C@@H]1CCC(=O)[C@H](CN)C1 | 0.0 |
| CC(=O)[C@@H]1CCC(=O)[C@@H](CN)C1 | 1.4 |

C7H16N2O2 (±2 kJ/mol):

| isomer | enthalpy above the lowest of these (kJ/mol) |
| --- | --- |
| CN(CCCO)C(=O)CCN | 0.0 |
| CC(=O)O[C@@H](CN)CN(C)C | 33.1 |
| CN(C)CN(C)C(=O)CCO | 47.1 |

C6H14O4S (±0.9 kJ/mol):

| isomer | enthalpy above the lowest of these (kJ/mol) |
| --- | --- |
| CCC[C@@H](O)[C@H](O)S(C)(=O)=O | 0.0 |
| CCC[C@@H](O)[C@@H](O)S(C)(=O)=O | 3.8 |

C6H9N2P (±0.8 kJ/mol):

| isomer | enthalpy above the lowest of these (kJ/mol) |
| --- | --- |
| CP(C)/C=C/C=N/C#N | 0.0 |
| CP(C)/C=C/C=N\C#N | 0.4 |
| CP(C)/C=C\C=N\C#N | 8.0 |
| CP(C)/C=C\C=N/C#N | 10.3 |

C8H10O3 (±2 kJ/mol):

| isomer | enthalpy above the lowest of these (kJ/mol) |
| --- | --- |
| C[C@@H](Cc1ccco1)C(=O)O | 0.0 |
| O=C(O)CCCc1ccco1 | 3.3 |
| CC[C@@H](C(=O)O)c1ccco1 | 9.4 |
| CC(=O)OCCc1ccco1 | 35.8 |
| COC(=O)CCc1ccco1 | 46.4 |
| C#CC[C@@H](CC(C)=O)C(=O)O | 108.3 |
| C#CCC[C@@H](C(C)=O)C(=O)O | 119.2 |
| CC#CC[C@@H](C(=O)O)[C@@H]1CO1 | 222.9 |